## Effects of one substituent (computed, isolated molecules, 298.15 K, ±2 kJ/mol)

### Bond dissociation enthalpy

| substituent | molecule | product | bond dissociation enthalpy (kJ/mol) |
| --- | --- | --- | --- |
| 2-furyl | C=CSC(C=C)c1ccco1 | C=CS[C](C=C)c1ccco1 + [H] | 306 |
| vinyl | C=CSC(C=C)C=C | C=CS[C](C=C)C=C + [H] | 314 |
| 4-cyanophenyl | C=CSC(C=C)c1ccc(C#N)cc1 | C=CS[C](C=C)c1ccc(C#N)cc1 + [H] | 317 |
| formyl | C=CSC(C=C)C=O | C=CS[C](C=C)C=O + [H] | 318 |
| 4-pyridyl | C=CSC(C=C)c1ccncc1 | C=CS[C](C=C)c1ccncc1 + [H] | 319 |
| cyano | C=CSC(C#N)C=C | C=CS[C](C#N)C=C + [H] | 319 |
| 4-aminophenyl | C=CSC(C=C)c1ccc(N)cc1 | C=CS[C](C=C)c1ccc(N)cc1 + [H] | 322 |
| 4-nitrophenyl | C=CSC(C=C)c1ccc([N+](=O)[O-])cc1 | C=CS[C](C=C)c1ccc([N+](=O)[O-])cc1 + [H] | 323 |
| dihydroxyboryl | C=CSC(C=C)B(O)O | C=CS[C](C=C)B(O)O + [H] | 323 |
| 4-methoxyphenyl | C=CSC(C=C)c1ccc(OC)cc1 | C=CS[C](C=C)c1ccc(OC)cc1 + [H] | 323 |
| 4-chlorophenyl | C=CSC(C=C)c1ccc(Cl)cc1 | C=CS[C](C=C)c1ccc(Cl)cc1 + [H] | 323 |
| 4-methylphenyl | C=CSC(C=C)c1ccc(C)cc1 | C=CS[C](C=C)c1ccc(C)cc1 + [H] | 324 |
| 4-(trifluoromethyl)phenyl | C=CSC(C=C)c1ccc(C(F)(F)F)cc1 | C=CS[C](C=C)c1ccc(C(F)(F)F)cc1 + [H] | 324 |
| phenyl | C=CSC(C=C)c1ccccc1 | C=CS[C](C=C)c1ccccc1 + [H] | 324 |
| carboxy | C=CSC(C=C)C(=O)O | C=CS[C](C=C)C(=O)O + [H] | 327 |
| carbamoyl | C=CSC(C=C)C(N)=O | C=CS[C](C=C)C(N)=O + [H] | 327 |
| methoxycarbonyl | C=CSC(C=C)C(=O)OC | C=CS[C](C=C)C(=O)OC + [H] | 328 |
| isopropenyl | C=CSC(C=C)C(=C)C | C=CS[C](C=C)C(=C)C + [H] | 329 |
| methylthio | C=CSC(C=C)SC | C=CS[C](C=C)SC + [H] | 332 |
| cyclopropyl | C=CSC(C=C)C1CC1 | C=CS[C](C=C)C1CC1 + [H] | 336 |
| 2-oxopropyl | C=CSC(C=C)CC(C)=O | C=CS[C](C=C)CC(C)=O + [H] | 339 |
| nitro | C=CSC(C=C)[N+](=O)[O-] | C=CS[C](C=C)[N+](=O)[O-] + [H] | 339 |
| methyl | C=CSC(C)C=C | C=CS[C](C)C=C + [H] | 340 |
| ethyl | C=CSC(C=C)CC | C=CS[C](C=C)CC + [H] | 341 |
| phenoxy | C=CSC(C=C)Oc1ccccc1 | C=CS[C](C=C)Oc1ccccc1 + [H] | 341 |
| dimethylphosphino | C=CSC(C=C)P(C)C | C=CS[C](C=C)P(C)C + [H] | 341 |
| acetyl | C=CSC(C=C)C(C)=O | C=CS[C](C=C)C(C)=O + [H] | 341 |
| methoxy | C=CSC(C=C)OC | C=CS[C](C=C)OC + [H] | 342 |
| trimethylsilyl | C=CSC(C=C)[Si](C)(C)C | C=CS[C](C=C)[Si](C)(C)C + [H] | 342 |
| methoxymethyl | C=CSC(C=C)COC | C=CS[C](C=C)COC + [H] | 342 |
| bromo | C=CSC(Br)C=C | C=CS[C](Br)C=C + [H] | 343 |
| 2-hydroxyethyl | C=CSC(C=C)CCO | C=CS[C](C=C)CCO + [H] | 343 |
| cyanomethyl | C=CSC(C=C)CC#N | C=CS[C](C=C)CC#N + [H] | 343 |
| fluoromethyl | C=CSC(C=C)CF | C=CS[C](C=C)CF + [H] | 344 |
| H | C=CCSC=C | C=C[CH]SC=C + [H] | 344 |
| propargyl | C#CCC(C=C)SC=C | C#CC[C](C=C)SC=C + [H] | 344 |
| trifluoromethyl | C=CSC(C=C)C(F)(F)F | C=CS[C](C=C)C(F)(F)F + [H] | 347 |
| tert-butyl | C=CSC(C=C)C(C)(C)C | C=CS[C](C=C)C(C)(C)C + [H] | 348 |
| trifluoromethoxy | C=CSC(C=C)OC(F)(F)F | C=CS[C](C=C)OC(F)(F)F + [H] | 349 |
| difluoromethyl | C=CSC(C=C)C(F)F | C=CS[C](C=C)C(F)F + [H] | 349 |

### Proton affinity

| substituent | molecule | product | proton affinity (kJ/mol) |
| --- | --- | --- | --- |
| nitro | NC(N)C(=O)NC[N+](=O)[O-] | NC(N)C(=[OH+])NC[N+](=O)[O-] | 878 |
| cyano | N#CCNC(=O)C(N)N | N#CCNC(=[OH+])C(N)N | 884 |
| fluoro | NC(N)C(=O)NCF | NC(N)C(=[OH+])NCF | 893 |
| chloro | NC(N)C(=O)NCCl | NC(N)C(=[OH+])NCCl | 896 |
| trifluoromethyl | NC(N)C(=O)NCC(F)(F)F | NC(N)C(=[OH+])NCC(F)(F)F | 897 |
| bromo | NC(N)C(=O)NCBr | NC(N)C(=[OH+])NCBr | 898 |
| methylsulfonyl | CS(=O)(=O)CNC(=O)C(N)N | CS(=O)(=O)CNC(=[OH+])C(N)N | 900 |
| hydroxy | NC(N)C(=O)NCO | NC(N)C(=[OH+])NCO | 904 |
| methoxy | COCNC(=O)C(N)N | COCNC(=[OH+])C(N)N | 909 |
| mercapto | NC(N)C(=O)NCS | NC(N)C(=[OH+])NCS | 911 |
| methoxycarbonyl | COC(=O)CNC(=O)C(N)N | COC(=O)CNC(=[OH+])C(N)N | 915 |
| acetoxy | CC(=O)OCNC(=O)C(N)N | CC(=O)OCNC(=[OH+])C(N)N | 917 |
| formyl | NC(N)C(=O)NCC=O | NC(N)C(=[OH+])NCC=O | 919 |
| ethynyl | C#CCNC(=O)C(N)N | C#CCNC(=[OH+])C(N)N | 920 |
| fluoromethyl | NC(N)C(=O)NCCF | NC(N)C(=[OH+])NCCF | 921 |
| methylthio | CSCNC(=O)C(N)N | CSCNC(=[OH+])C(N)N | 921 |
| carboxy | NC(N)C(=O)NCC(=O)O | NC(N)C(=[OH+])NCC(=O)O | 922 |
| H | CNC(=O)C(N)N | CNC(=[OH+])C(N)N | 929 |
| vinyl | C=CCNC(=O)C(N)N | C=CCNC(=[OH+])C(N)N | 932 |
| amino | NCNC(=O)C(N)N | NCNC(=[OH+])C(N)N | 932 |
| acetyl | CC(=O)CNC(=O)C(N)N | CC(=O)CNC(=[OH+])C(N)N | 933 |
| methyl | CCNC(=O)C(N)N | CCNC(=[OH+])C(N)N | 934 |
| carbamoyl | NC(=O)CNC(=O)C(N)N | NC(=O)CNC(=[OH+])C(N)N | 936 |
| phenyl | NC(N)C(=O)NCc1ccccc1 | NC(N)C(=[OH+])NCc1ccccc1 | 936 |
| ethyl | CCCNC(=O)C(N)N | CCCNC(=[OH+])C(N)N | 937 |
| isopropyl | CC(C)CNC(=O)C(N)N | CC(C)CNC(=[OH+])C(N)N | 938 |
| cyclopropyl | NC(N)C(=O)NCC1CC1 | NC(N)C(=[OH+])NCC1CC1 | 940 |
| tert-butyl | CC(C)(C)CNC(=O)C(N)N | CC(C)(C)CNC(=[OH+])C(N)N | 941 |
| hydroxymethyl | NC(N)C(=O)NCCO | NC(N)C(=[OH+])NCCO | 943 |
| aminomethyl | NCCNC(=O)C(N)N | NCCNC(=[OH+])C(N)N | 943 |
| acetamido | CC(=O)NCNC(=O)C(N)N | CC(=O)NCNC(=[OH+])C(N)N | 943 |
| benzyl | NC(N)C(=O)NCCc1ccccc1 | NC(N)C(=[OH+])NCCc1ccccc1 | 943 |